**Bonds broken and formed (calculated, gas phase, 298.15 K, bond dissociation enthalpies in kJ/mol, ±2 kJ/mol)**

C=CC(O)COC + chloromethane, CCl → COCC(C)O + vinyl chloride, C=CCl: ΔH -8 kJ/mol
  broken: C-C in C=CC(O)COC 404, C-Cl in chloromethane, CCl 350
  formed: C-C in COCC(C)O 366, C-Cl in vinyl chloride, C=CCl 396